Calculated geometry (isolated molecules, Å, at the energy minimum):

C[Si](C)(C)[C@H]1COOO1, C5H12O3Si:

Rotational constants (GHz): 2.251, 0.907, 0.831

21
C[Si](C)(C)[C@H]1COOO1
H 0.782 0.495 -2.332
H 0.428 -1.234 -2.344
H 2.976 0.126 0.250
H -1.509 1.617 1.096
Si -0.578 -0.147 -0.353
H -2.113 1.770 -0.556
C -1.229 1.551 0.045
H 1.807 1.475 0.140
H -0.493 2.330 -0.155
C -1.853 -1.455 0.005
H 1.360 -1.476 0.561
C 0.933 -0.485 0.746
H -2.749 -1.308 -0.599
O 2.273 0.958 2.027
C 0.014 -0.250 -2.120
O 0.521 -0.407 2.104
O 1.782 -0.172 2.771
H -1.466 -2.452 -0.206
H -2.146 -1.425 1.055
H -0.812 -0.075 -2.810
C 2.071 0.562 0.673

FC(F)(F)[C@H]1COOO1, C3H3F3O3:

Rotational constants (GHz): 3.187, 1.278, 1.153

12
FC(F)(F)[C@H]1COOO1
C 0.465 0.144 0.340
C -0.506 -0.792 1.036
O -0.570 1.919 -0.535
H 1.262 -0.338 -1.663
C 0.363 0.053 -1.198
O 0.182 1.494 0.635
F -0.231 -2.056 0.680
F -0.392 -0.708 2.358
H 1.464 -0.067 0.716
O 0.248 1.410 -1.585
F -1.771 -0.543 0.715
H -0.515 -0.516 -1.499

FC(F)[C@H]1COOO1, C3H4F2O3:

Rotational constants (GHz): 4.124, 1.517, 1.225

12
FC(F)[C@H]1COOO1
H 0.136 1.214 1.362
C -0.227 0.171 -0.518
C 0.358 1.300 0.300
C 0.365 -1.198 -0.120
H 1.055 -1.099 0.717
O -0.774 -1.957 0.247
H 0.839 -1.716 -0.948
O -1.611 -0.943 0.811
F 1.708 1.308 0.128
F -0.114 2.483 -0.149
O -1.612 0.038 -0.253
H -0.123 0.399 -1.577

FC[C@H]1COOO1, C3H5FO3:

Rotational constants (GHz): 5.710, 1.936, 1.642

12
FC[C@H]1COOO1
O -1.154 1.155 0.168
O -0.920 0.296 -1.866
H 0.126 0.025 2.285
C 0.137 0.560 0.193
H 0.847 1.371 0.341
C 0.217 -0.454 1.313
H 0.334 -1.178 -1.111
H 1.099 0.293 -1.785
C 0.271 -0.093 -1.199
O -1.850 0.310 -0.781
H -0.560 -1.207 1.193
F 1.454 -1.077 1.248

N#Cc1ccc([C@H]2COOO2)cc1, C9H7NO3:

Rotational constants (GHz): 2.804, 0.375, 0.357

20
N#Cc1ccc([C@H]2COOO2)cc1
H -2.041 -0.216 1.222
C 0.395 0.930 1.517
O 0.902 2.214 1.146
C 0.584 0.220 -0.881
C -1.722 -1.633 -3.131
O 2.708 1.099 1.792
H 1.565 0.673 -0.904
C -1.448 -0.276 0.319
C -1.199 -0.979 -1.966
H -0.367 1.037 2.290
C -1.964 -0.912 -0.803
C 1.644 0.218 2.102
H -2.952 -1.349 -0.784
H 1.862 -0.728 1.615
O 2.063 2.362 1.990
N -2.139 -2.162 -4.073
H 1.548 0.094 3.180
C 0.078 -0.410 -2.005
H 0.659 -0.467 -2.914
C -0.176 0.286 0.289

NC[C@H]1COOO1, C3H7NO3:

Rotational constants (GHz): 4.701, 2.225, 2.117

14
NC[C@H]1COOO1
H 1.770 -1.836 0.729
H 1.541 0.539 1.032
C -0.468 0.600 0.342
O -1.687 -0.693 -1.053
N 1.040 -1.326 0.252
H 0.239 -1.941 0.185
C -0.221 0.937 -1.141
H 0.391 -0.332 2.045
C 0.681 -0.134 1.007
O -1.658 -0.198 0.312
O -1.401 0.494 -1.793
H -0.147 2.004 -1.327
H -0.731 1.485 0.919
H 0.651 0.399 -1.508